Calculated reaction enthalpies from bond strengths (gas phase, 298.15 K, bond dissociation enthalpies in kJ/mol, ±2 kJ/mol)

C1CC2COCNC2N1 + ClCl (chlorine) → Cl (hydrogen chloride) + ClC1CNC2NCOCC12
Broken: H-C in C1CC2COCNC2N1 407.7, Cl-Cl in ClCl (chlorine) 242.0
Formed: H-Cl in Cl (hydrogen chloride) 431.1, C-Cl in ClC1CNC2NCOCC12 337.0
ΔH = 649.7 - 768.1 = -118.4 kJ/mol

COC(=O)c1ccc2ccc(O)cc2n1 + O (water) → CO (methanol) + O=C(O)c1ccc2ccc(O)cc2n1
Broken: C-O in COC(=O)c1ccc2ccc(O)cc2n1 365.4, O-H in O (water) 496.4
Formed: C-O in CO (methanol) 384.1, O-H in O=C(O)c1ccc2ccc(O)cc2n1 471.8
ΔH = 861.8 - 855.9 = 5.9 kJ/mol